Calculated positions (Å), a relaxed molecule. Atoms in no particular order

C1: at (-0.078, 0.605, 0.107)
H2: at (-2.015, 1.523, 0.371)
C3: at (-0.269, 2.881, 0.507)
Br4: at (2.372, 4.072, 0.562)
O5: at (1.627, -1.548, -0.365)
C6: at (-0.187, -3.103, -0.519)
H7: at (0.175, -3.759, 0.270)
N8: at (-0.451, -0.722, -0.096)
H9: at (-1.274, -3.090, -0.505)
S10: at (1.574, 1.111, 0.105)
C11: at (1.079, 2.733, 0.409)
H12: at (-1.435, -0.922, -0.072)
H13: at (0.158, -3.503, -1.468)
C14: at (-0.942, 1.641, 0.331)
H15: at (-0.759, 3.824, 0.693)
C16: at (0.426, -1.742, -0.326)

Bonds of each atom but hydrogen, with their lengths:
C1: N8 1.393, S10 1.728, C14 1.367
C3: C11 1.360, C14 1.422, H15 1.079
Br4: C11 1.868
O5: C16 1.217
C6: H7 1.088, H9 1.087, H13 1.086, C16 1.505
N8: C1 1.393, H12 1.004, C16 1.365
S10: C1 1.728, C11 1.723
C11: C3 1.360, Br4 1.868, S10 1.723
C14: C1 1.367, H2 1.080, C3 1.422
C16: O5 1.217, C6 1.505, N8 1.365

Double bond: O5=C16
Aromatic bonds: C1:S10, C1:C14, C3:C11, C3:C14, S10:C11

SMILES: CC(=O)Nc1ccc(Br)s1

Atoms in the order of the SMILES: C6, C16, O5, N8, C1, C14, C3, C11, Br4, S10